# Bond lengths and angles of COC(=O)[C@@H]1CO[C@H](c2ccccc2)C1 (calculated, isolated molecules, atoms numbered as in the SMILES, hydrogens last)

bond     length (Å)
C1-O2    1.433
O2-C3    1.339
C3=O4    1.205
C3-C5    1.518
C5-C6    1.522
C6-O7    1.431
O7-C8    1.424
C8-C9    1.515
C9:C10   1.390
C10:C11  1.394
C11:C12  1.389
C12:C13  1.393
C13:C14  1.388
C8-C15   1.532
C15-C5   1.528
C14:C9   1.396

angle      value (degrees)
C1-O2-C3   114.4
O2-C3-O4   123.5
O2-C3-C5   111.8
O4-C3-C5   124.6
C3-C5-C6   111.5
C3-C5-C15  114.2
C6-C5-C15  101.3
C5-C6-O7   106.2
C6-O7-C8   110.6
O7-C8-C9   111.5
O7-C8-C15  105.1
C9-C8-C15  112.5
C8-C9-C10  121.6
C8-C9-C14  119.3